## Conformers of CN(C)CC(=O)OCCF, calculated (isolated molecules, atoms numbered as in the SMILES, hydrogens last, ±0.4 kJ/mol)

conformer: shape | energy above the lowest (kJ/mol)
1: C1-N2-C4-C5 -66°; N2-C4-C5-O6 2°; C4-C5-O7-C8 -180°; C5-O7-C8-C9 -81°; O7-C8-C9-F10 -66° | 0.0
2: C1-N2-C4-C5 65°; N2-C4-C5-O6 0°; C4-C5-O7-C8 -179°; C5-O7-C8-C9 178°; O7-C8-C9-F10 -70° | 0.9
3: C1-N2-C4-C5 -167°; N2-C4-C5-O6 2°; C4-C5-O7-C8 -178°; C5-O7-C8-C9 81°; O7-C8-C9-F10 66° | 2.1
4: C1-N2-C4-C5 167°; N2-C4-C5-O6 0°; C4-C5-O7-C8 -180°; C5-O7-C8-C9 81°; O7-C8-C9-F10 66° | 2.3
5: C1-N2-C4-C5 -167°; N2-C4-C5-O6 1°; C4-C5-O7-C8 179°; C5-O7-C8-C9 -176°; O7-C8-C9-F10 69° | 3.4